## Enthalpies of isomers of C8H22N4OSi (calculated, gas phase, 298.15 K, from a machine-learned potential, ±0.2 kcal/mol)

isomer: enthalpy above the lowest of these (kcal/mol)
CN(O)[C@@]1([Si](C)(C)C)CCN[C@H](N)N1: 0.0
CN(O)[C@@]1([Si](C)(C)C)CCN[C@@H](N)N1: 1.5